**Binding of pairs of molecules (computed, gas phase, best geometry found, against the relaxed molecules far apart, from a machine-learned potential, ±0.4 kJ/mol)**

pair: energy gained on contact (kJ/mol)
trimethylamine (CN(C)C) with trimethylamine (CN(C)C): 11.2
c1cnc[nH]1 with carbon disulfide (S=C=S): 13.1
N[C@@H](O)S with chloromethane (CCl): 14.7
CC/C=C/C[SiH3] with ethanol (CCO): 18.4
C=CC[SiH2]C[SiH3] with ethylene oxide (C1CO1): 19.2
COC[C@@H](C)F with acetone (CC(C)=O): 19.3
CC[C@@H](Cl)C#N with dimethyl sulfide (CSC): 24.4
C[C@@H](O)C=O with uracil (O=c1cc[nH]c(=O)[nH]1): 36.4